Geometry and vibrations (calculated, gas phase, Å, at the energy minimum):

CC1CCN(C#N)CC1, C7H12N2

Vibrational wavenumbers, cm⁻¹: 74, 152, 180, 228, 253, 304, 321, 348, 439, 468, 525, 589, 602, 756, 810, 822, 919, 966, 985, 991, 1032, 1039, 1114, 1152, 1156, 1183, 1208, 1229, 1287, 1298, 1325, 1341, 1366, 1387, 1394, 1412, 1417, 1426, 1479, 1491, 1503, 1505, 1507, 1514, 2274, 2988, 2989, 3001, 3030, 3033, 3037, 3085, 3088, 3105, 3112, 3113, 3114
Zero-point energy: 487.3 kJ/mol
Entropy at 298.15 K (vibrations below 60 cm^-1 counted as 60): 379.4 J/(mol K)
Rotational constants (GHz): 4.369, 0.969, 0.835

21
CC1CCN(C#N)CC1 C7H12N2
H 0.71 -1.29 2.49
C -0.05 -1.75 1.87
H 1.31 -1.83 -0.54
H -0.04 0.97 1.61
N 0.47 3.14 -2.80
C 0.99 -0.83 -0.23
H -1.21 2.35 -0.04
H -1.05 -1.41 0.00
H 1.79 -0.40 0.38
C -0.28 -0.92 0.61
C 0.79 0.03 -1.46
C -0.77 0.48 0.95
H -0.97 -1.83 2.46
H -1.71 0.43 1.49
H 0.28 -2.76 1.62
H -1.75 0.91 -0.92
H 1.71 0.17 -2.01
H 0.06 -0.44 -2.13
C 0.38 2.30 -2.00
C -0.95 1.33 -0.29
N 0.31 1.36 -1.05

CC1CCN(C(=O)O)CC1, C7H13NO2

Vibrational wavenumbers, cm⁻¹: 7, 107, 166, 173, 239, 293, 334, 350, 353, 449, 470, 532, 535, 577, 620, 759, 776, 802, 821, 917, 960, 980, 994, 1013, 1026, 1088, 1117, 1166, 1170, 1195, 1222, 1254, 1294, 1319, 1322, 1340, 1359, 1383, 1390, 1407, 1415, 1419, 1480, 1492, 1498, 1503, 1505, 1507, 1523, 1786, 2995, 3013, 3016, 3025, 3027, 3030, 3077, 3080, 3103, 3109, 3149, 3164, 3817
Zero-point energy: 532.4 kJ/mol
Entropy at 298.15 K (vibrations below 60 cm^-1 counted as 60): 400.2 J/(mol K)
Rotational constants (GHz): 2.770, 0.844, 0.723

23
CC1CCN(C(=O)O)CC1 C7H13NO2
C 1.17 0.06 -0.82
H -0.49 -0.67 -1.94
H -0.08 -3.09 -1.56
H -2.03 0.30 1.36
C -0.07 1.93 1.79
H 1.29 -2.70 -0.51
C -1.42 0.32 0.46
C 0.70 -2.35 -1.36
H -0.68 2.18 3.52
H -0.30 -1.42 1.00
H 1.32 2.14 -0.21
N -0.35 1.29 0.64
O -0.99 1.66 2.77
H 1.81 -0.26 0.00
H -2.05 0.67 -0.37
H 0.01 1.80 -1.34
H 1.36 -2.31 -2.23
C 0.57 1.41 -0.48
C 0.09 -0.99 -1.07
C -0.85 -1.05 0.13
O 0.86 2.68 1.99
H -1.67 -1.75 -0.06
H 1.81 0.16 -1.71

CC1CCN(C(C)(C)C)CC1, C10H21N

Vibrational wavenumbers, cm⁻¹: 22, 78, 175, 208, 217, 242, 258, 259, 271, 288, 315, 349, 350, 392, 434, 465, 472, 491, 501, 588, 736, 809, 826, 831, 919, 926, 942, 957, 964, 985, 986, 1020, 1023, 1044, 1056, 1095, 1124, 1160, 1176, 1184, 1217, 1247, 1264, 1265, 1297, 1311, 1318, 1345, 1356, 1374, 1393, 1395, 1403, 1412, 1413, 1419, 1428, 1475, 1485, 1490, 1491, 1496, 1504, 1505, 1506, 1509, 1512, 1518, 1534, 2915, 2919, 2996, 3022, 3023, 3027, 3034, 3038, 3043, 3070, 3073, 3099, 3104, 3107, 3109, 3115, 3116, 3117, 3122, 3131, 3132
Zero-point energy: 785.5 kJ/mol
Entropy at 298.15 K (vibrations below 60 cm^-1 counted as 60): 443.4 J/(mol K)
Rotational constants (GHz): 2.289, 0.636, 0.579

32
CC1CCN(C(C)(C)C)CC1 C10H21N
H -2.86 0.42 0.21
C 1.19 -1.52 -1.53
H -1.94 -0.28 2.45
H 0.23 -3.02 -0.31
H 1.38 -2.00 0.55
H -0.91 -1.46 1.20
H 0.63 2.42 1.74
H 1.89 0.34 -2.36
C 1.56 -0.05 -1.40
H 2.09 -3.42 -2.07
H -3.00 2.03 0.90
H -2.18 1.81 -0.64
H -0.42 0.75 -1.64
H -1.36 -1.16 -0.48
H 0.71 1.81 -0.79
H -0.39 0.36 3.00
H 2.39 0.04 -0.69
H 3.17 -2.31 -1.22
N -0.07 0.28 0.41
C -1.02 1.18 1.10
H 0.40 -1.60 -2.30
H 2.77 -2.03 -2.92
C -0.36 2.54 1.31
H -0.97 3.14 1.99
C 0.60 -2.00 -0.21
C -2.34 1.36 0.34
H -1.85 1.35 3.08
C 0.39 0.78 -0.89
C -0.53 -1.09 0.25
C -1.32 0.61 2.49
C 2.37 -2.37 -1.97
H -0.28 3.11 0.38